## Enthalpies of isomers, calculated (isolated molecules, 298.15 K)

### C13H15N (±0.6 kcal/mol)

| isomer | enthalpy above the lowest of these (kcal/mol) |
| --- | --- |
| CC(C)(C)c1cc2ccccc2cn1 | 0.0 |
| CC(C)(C)c1cccc2cccnc12 | 4.0 |
| CC(C)(C)c1cncc2ccccc12 | 7.5 |
| c1ccc(CCCc2cc[nH]c2)cc1 | 14.1 |
| C#C[C@@H]1CCc2ccc(C(C)C)nc21 | 44.7 |

### C11H9FN2O4S (±0.3 kcal/mol)

| isomer | enthalpy above the lowest of these (kcal/mol) |
| --- | --- |
| COC(=O)c1onc(OC)c1/N=C/c1ccsc1F | 0.0 |
| COC(=O)c1onc(OC)c1/N=C\c1ccsc1F | 3.6 |

### C8H9NO4 (±0.2 kcal/mol)

| isomer | enthalpy above the lowest of these (kcal/mol) |
| --- | --- |
| O=C(O)C[C@H]1C=C[C@@H]([N+](=O)[O-])C=C1 | 0.0 |
| O=C(O)C[C@H]1C=C[C@H]([N+](=O)[O-])C=C1 | 0.5 |

### C8H9FN2 (±0.5 kcal/mol)

| isomer | enthalpy above the lowest of these (kcal/mol) |
| --- | --- |
| Fc1cncc2c1CNCC2 | 0.0 |
| Fc1nccc(C2CCC2)n1 | 6.4 |
| C=C(C)c1ccnc(CF)n1 | 7.7 |
| C=CCc1nccc(CF)n1 | 9.7 |

### C11H18O3 (±0.2 kcal/mol)

| isomer | enthalpy above the lowest of these (kcal/mol) |
| --- | --- |
| CC(=O)[C@@]12CCOCC[C@@H]1CCOC2 | 0.0 |
| CC(=O)[C@@]12CCOCC[C@H]1CCOC2 | 1.0 |

### C7H8BrFOSi (±0.5 kcal/mol)

| isomer | enthalpy above the lowest of these (kcal/mol) |
| --- | --- |
| Fc1ccc(CO[SiH2]Br)cc1 | 0.0 |
| Fc1ccc([SiH2]OCBr)cc1 | 28.5 |